**Conformers (calculated, gas phase, atoms numbered as in the SMILES, hydrogens last, machine-learned potential, ±0.4 kJ/mol)**

**CC(=O)c1ocnc1CC(=O)[C@@]1(C(C)=O)CS[C@H]2NC[C@@H]21**

| conformer | shape | relative energy (kJ/mol) |
| --- | --- | --- |
| 1 | C1-C2-C4-O5 -2°; N7-C8-C9-C10 67°; C8-C9-C10-O11 -142°; C9-C10-C12-C13 -82°; C10-C12-C13-C14 -48° | 0.0 |
| 2 | C1-C2-C4-O5 0°; N7-C8-C9-C10 -116°; C8-C9-C10-O11 16°; C9-C10-C12-C13 77°; C10-C12-C13-C14 84° | 0.9 |
| 3 | C1-C2-C4-O5 -1°; N7-C8-C9-C10 120°; C8-C9-C10-O11 -26°; C9-C10-C12-C13 86°; C10-C12-C13-C14 103° | 4.7 |
| 4 | C1-C2-C4-O5 4°; N7-C8-C9-C10 -47°; C8-C9-C10-O11 118°; C9-C10-C12-C13 83°; C10-C12-C13-C14 68° | 5.0 |
| 5 | C1-C2-C4-O5 0°; N7-C8-C9-C10 107°; C8-C9-C10-O11 -8°; C9-C10-C12-C13 146°; C10-C12-C13-C14 92° | 7.6 |

**CC(=O)c1ocnc1CC(=O)[C@@]1(C(C)=O)CS[C@H]2NC[C@H]21**

| conformer | shape | relative energy (kJ/mol) |
| --- | --- | --- |
| 1 | C1-C2-C4-O5 0°; N7-C8-C9-C10 -116°; C8-C9-C10-O11 16°; C9-C10-C12-C13 73°; C10-C12-C13-C14 86° | 0.0 |
| 2 | C1-C2-C4-O5 0°; N7-C8-C9-C10 102°; C8-C9-C10-O11 1°; C9-C10-C12-C13 78°; C10-C12-C13-C14 84° | 3.0 |

**CC(=O)c1ocnc1S(=O)(=O)NC(F)(F)n1cc([Si](C)(C)C)nn1**

| conformer | shape | relative energy (kJ/mol) |
| --- | --- | --- |
| 1 | C1-C2-C4-O5 -1°; N7-C8-S9-O10 -113°; C8-S9-N12-C13 -78°; S9-N12-C13-F14 167°; N12-C13-N16-C17 -105°; hydrogen bond N12-H···O3 1.92 Å | 0.0 |
| 2 | C1-C2-C4-O5 6°; N7-C8-S9-O10 -25°; C8-S9-N12-C13 78°; S9-N12-C13-F14 74°; N12-C13-N16-C17 103°; hydrogen bond N12-H···O3 1.91 Å | 0.2 |
| 3 | C1-C2-C4-O5 0°; N7-C8-S9-O10 113°; C8-S9-N12-C13 78°; S9-N12-C13-F14 -167°; N12-C13-N16-C17 104°; hydrogen bond N12-H···O3 1.92 Å | 4.8 |
| 4 | C1-C2-C4-O5 6°; N7-C8-S9-O10 -121°; C8-S9-N12-C13 -78°; S9-N12-C13-F14 -78°; N12-C13-N16-C17 140°; hydrogen bond N12-H···O3 2.00 Å | 18.7 |
| 5 | C1-C2-C4-O5 8°; N7-C8-S9-O10 -116°; C8-S9-N12-C13 -76°; S9-N12-C13-F14 53°; N12-C13-N16-C17 129°; hydrogen bond N12-H···O3 1.98 Å | 25.7 |